## Bond lengths and angles, calculated (gas phase, atoms numbered as in the SMILES, hydrogens last)

### C[Si](C)(C)[C@@H](CN)CBr

{"bond": "C1-Si2", "length_angstrom": 1.867}
{"bond": "Si2-C3", "length_angstrom": 1.867}
{"bond": "Si2-C4", "length_angstrom": 1.872}
{"bond": "Si2-C5", "length_angstrom": 1.907}
{"bond": "C5-C6", "length_angstrom": 1.527}
{"bond": "C6-N7", "length_angstrom": 1.466}
{"bond": "C5-C8", "length_angstrom": 1.511}
{"bond": "C8-Br9", "length_angstrom": 1.970}

{"angle": "C1-Si2-C3", "value_degrees": 110.1}
{"angle": "C1-Si2-C4", "value_degrees": 109.6}
{"angle": "C1-Si2-C5", "value_degrees": 109.1}
{"angle": "C3-Si2-C4", "value_degrees": 109.0}
{"angle": "C3-Si2-C5", "value_degrees": 111.7}
{"angle": "C4-Si2-C5", "value_degrees": 107.2}
{"angle": "Si2-C5-C6", "value_degrees": 112.6}
{"angle": "Si2-C5-C8", "value_degrees": 108.8}
{"angle": "C6-C5-C8", "value_degrees": 112.9}
{"angle": "C5-C6-N7", "value_degrees": 110.7}
{"angle": "C5-C8-Br9", "value_degrees": 113.4}

### C#C[C@@]1(N(C)C)CCN(C#N)C1

{"bond": "C1#C2", "length_angstrom": 1.206}
{"bond": "C2-C3", "length_angstrom": 1.479}
{"bond": "C3-N4", "length_angstrom": 1.460}
{"bond": "N4-C5", "length_angstrom": 1.457}
{"bond": "N4-C6", "length_angstrom": 1.458}
{"bond": "C3-C7", "length_angstrom": 1.539}
{"bond": "C7-C8", "length_angstrom": 1.519}
{"bond": "C8-N9", "length_angstrom": 1.472}
{"bond": "N9-C10", "length_angstrom": 1.331}
{"bond": "C10#N11", "length_angstrom": 1.164}
{"bond": "N9-C12", "length_angstrom": 1.468}
{"bond": "C12-C3", "length_angstrom": 1.540}

{"angle": "C1-C2-C3", "value_degrees": 179.5}
{"angle": "C2-C3-N4", "value_degrees": 113.2}
{"angle": "C2-C3-C7", "value_degrees": 109.2}
{"angle": "C2-C3-C12", "value_degrees": 109.6}
{"angle": "N4-C3-C7", "value_degrees": 112.2}
{"angle": "N4-C3-C12", "value_degrees": 110.6}
{"angle": "C7-C3-C12", "value_degrees": 101.4}
{"angle": "C3-N4-C5", "value_degrees": 112.3}
{"angle": "C3-N4-C6", "value_degrees": 112.0}
{"angle": "C5-N4-C6", "value_degrees": 109.6}
{"angle": "C3-C7-C8", "value_degrees": 103.6}
{"angle": "C7-C8-N9", "value_degrees": 102.5}
{"angle": "C8-N9-C10", "value_degrees": 119.1}
{"angle": "C8-N9-C12", "value_degrees": 111.8}

### COC(=O)CC(=O)CC(C)=O

{"bond": "C1-O2", "length_angstrom": 1.434}
{"bond": "O2-C3", "length_angstrom": 1.336}
{"bond": "C3=O4", "length_angstrom": 1.208}
{"bond": "C3-C5", "length_angstrom": 1.505}
{"bond": "C5-C6", "length_angstrom": 1.518}
{"bond": "C6=O7", "length_angstrom": 1.209}
{"bond": "C6-C8", "length_angstrom": 1.514}
{"bond": "C8-C9", "length_angstrom": 1.515}
{"bond": "C9-C10", "length_angstrom": 1.501}
{"bond": "C9=O11", "length_angstrom": 1.212}

{"angle": "C1-O2-C3", "value_degrees": 114.6}
{"angle": "O2-C3-O4", "value_degrees": 123.4}
{"angle": "O2-C3-C5", "value_degrees": 110.8}
{"angle": "O4-C3-C5", "value_degrees": 125.8}
{"angle": "C3-C5-C6", "value_degrees": 115.5}
{"angle": "C5-C6-O7", "value_degrees": 119.6}
{"angle": "C5-C6-C8", "value_degrees": 119.6}
{"angle": "O7-C6-C8", "value_degrees": 120.8}
{"angle": "C6-C8-C9", "value_degrees": 114.8}
{"angle": "C8-C9-C10", "value_degrees": 116.2}
{"angle": "C8-C9-O11", "value_degrees": 121.2}
{"angle": "C10-C9-O11", "value_degrees": 122.5}

### O=S(=O)(Nc1nnno1)[C@@H]1CCCC[C@@H]2CC[C@@H]3CCC[C@@]231

{"bond": "O1=S2", "length_angstrom": 1.423}
{"bond": "S2=O3", "length_angstrom": 1.427}
{"bond": "S2-N4", "length_angstrom": 1.694}
{"bond": "N4-C5", "length_angstrom": 1.355}
{"bond": "C5:N6", "length_angstrom": 1.306}
{"bond": "N6:N7", "length_angstrom": 1.370}
{"bond": "N7:N8", "length_angstrom": 1.241}
{"bond": "N8:O9", "length_angstrom": 1.458}
{"bond": "S2-C10", "length_angstrom": 1.792}
{"bond": "C10-C11", "length_angstrom": 1.541}
{"bond": "C11-C12", "length_angstrom": 1.522}
{"bond": "C12-C13", "length_angstrom": 1.526}
{"bond": "C13-C14", "length_angstrom": 1.524}
{"bond": "C14-C15", "length_angstrom": 1.528}
{"bond": "C15-C16", "length_angstrom": 1.564}
{"bond": "C16-C17", "length_angstrom": 1.550}
{"bond": "C17-C18", "length_angstrom": 1.518}
{"bond": "C18-C19", "length_angstrom": 1.517}
{"bond": "C19-C20", "length_angstrom": 1.559}
{"bond": "C20-C21", "length_angstrom": 1.557}
{"bond": "C21-C22", "length_angstrom": 1.548}
{"bond": "O9:C5", "length_angstrom": 1.317}
{"bond": "C22-C10", "length_angstrom": 1.567}
{"bond": "C22-C15", "length_angstrom": 1.548}
{"bond": "C22-C18", "length_angstrom": 1.545}

{"angle": "O1-S2-O3", "value_degrees": 121.1}
{"angle": "O1-S2-N4", "value_degrees": 106.8}
{"angle": "O1-S2-C10", "value_degrees": 108.9}
{"angle": "O3-S2-N4", "value_degrees": 101.7}
{"angle": "O3-S2-C10", "value_degrees": 113.4}
{"angle": "N4-S2-C10", "value_degrees": 102.9}
{"angle": "S2-N4-C5", "value_degrees": 122.9}
{"angle": "N4-C5-N6", "value_degrees": 126.4}
{"angle": "N4-C5-O9", "value_degrees": 119.2}
{"angle": "N6-C5-O9", "value_degrees": 114.4}
{"angle": "C5-N6-N7", "value_degrees": 103.1}
{"angle": "N6-N7-N8", "value_degrees": 113.6}
{"angle": "N7-N8-O9", "value_degrees": 106.3}
{"angle": "N8-O9-C5", "value_degrees": 102.6}

### O=S(=O)(Nc1nnno1)[C@@H]1CCCC[C@@H]2CC[C@H]3CCC[C@]231

{"bond": "O1=S2", "length_angstrom": 1.422}
{"bond": "S2=O3", "length_angstrom": 1.427}
{"bond": "S2-N4", "length_angstrom": 1.692}
{"bond": "N4-C5", "length_angstrom": 1.353}
{"bond": "C5:N6", "length_angstrom": 1.306}
{"bond": "N6:N7", "length_angstrom": 1.370}
{"bond": "N7:N8", "length_angstrom": 1.241}
{"bond": "N8:O9", "length_angstrom": 1.459}
{"bond": "S2-C10", "length_angstrom": 1.788}
{"bond": "C10-C11", "length_angstrom": 1.545}
{"bond": "C11-C12", "length_angstrom": 1.543}
{"bond": "C12-C13", "length_angstrom": 1.535}
{"bond": "C13-C14", "length_angstrom": 1.538}
{"bond": "C14-C15", "length_angstrom": 1.512}
{"bond": "C15-C16", "length_angstrom": 1.548}
{"bond": "C16-C17", "length_angstrom": 1.543}
{"bond": "C17-C18", "length_angstrom": 1.514}
{"bond": "C18-C19", "length_angstrom": 1.515}
{"bond": "C19-C20", "length_angstrom": 1.555}
{"bond": "C20-C21", "length_angstrom": 1.563}
{"bond": "C21-C22", "length_angstrom": 1.546}
{"bond": "O9:C5", "length_angstrom": 1.317}
{"bond": "C22-C10", "length_angstrom": 1.564}
{"bond": "C22-C15", "length_angstrom": 1.574}
{"bond": "C22-C18", "length_angstrom": 1.538}

{"angle": "O1-S2-O3", "value_degrees": 121.8}
{"angle": "O1-S2-N4", "value_degrees": 106.7}
{"angle": "O1-S2-C10", "value_degrees": 109.0}
{"angle": "O3-S2-N4", "value_degrees": 101.8}
{"angle": "O3-S2-C10", "value_degrees": 112.7}
{"angle": "N4-S2-C10", "value_degrees": 102.8}
{"angle": "S2-N4-C5", "value_degrees": 124.3}
{"angle": "N4-C5-N6", "value_degrees": 126.7}
{"angle": "N4-C5-O9", "value_degrees": 118.9}
{"angle": "N6-C5-O9", "value_degrees": 114.4}
{"angle": "C5-N6-N7", "value_degrees": 103.1}
{"angle": "N6-N7-N8", "value_degrees": 113.6}
{"angle": "N7-N8-O9", "value_degrees": 106.3}
{"angle": "N8-O9-C5", "value_degrees": 102.6}

### O=S(=O)(Nc1nnno1)[C@@H]1CCCC[C@H]2CC[C@@H]3CCC[C@]231

{"bond": "O1=S2", "length_angstrom": 1.426}
{"bond": "S2=O3", "length_angstrom": 1.422}
{"bond": "S2-N4", "length_angstrom": 1.695}
{"bond": "N4-C5", "length_angstrom": 1.364}
{"bond": "C5:N6", "length_angstrom": 1.307}
{"bond": "N6:N7", "length_angstrom": 1.367}
{"bond": "N7:N8", "length_angstrom": 1.242}
{"bond": "N8:O9", "length_angstrom": 1.459}
{"bond": "S2-C10", "length_angstrom": 1.791}
{"bond": "C10-C11", "length_angstrom": 1.538}
{"bond": "C11-C12", "length_angstrom": 1.525}
{"bond": "C12-C13", "length_angstrom": 1.522}
{"bond": "C13-C14", "length_angstrom": 1.527}
{"bond": "C14-C15", "length_angstrom": 1.537}
{"bond": "C15-C16", "length_angstrom": 1.533}
{"bond": "C16-C17", "length_angstrom": 1.524}
{"bond": "C17-C18", "length_angstrom": 1.532}
{"bond": "C18-C19", "length_angstrom": 1.541}
{"bond": "C19-C20", "length_angstrom": 1.526}
{"bond": "C20-C21", "length_angstrom": 1.528}
{"bond": "C21-C22", "length_angstrom": 1.549}
{"bond": "O9:C5", "length_angstrom": 1.312}
{"bond": "C22-C10", "length_angstrom": 1.544}
{"bond": "C22-C15", "length_angstrom": 1.565}
{"bond": "C22-C18", "length_angstrom": 1.573}

{"angle": "O1-S2-O3", "value_degrees": 121.8}
{"angle": "O1-S2-N4", "value_degrees": 102.9}
{"angle": "O1-S2-C10", "value_degrees": 110.3}
{"angle": "O3-S2-N4", "value_degrees": 107.3}
{"angle": "O3-S2-C10", "value_degrees": 111.0}
{"angle": "N4-S2-C10", "value_degrees": 101.1}
{"angle": "S2-N4-C5", "value_degrees": 125.7}
{"angle": "N4-C5-N6", "value_degrees": 123.8}
{"angle": "N4-C5-O9", "value_degrees": 121.6}
{"angle": "N6-C5-O9", "value_degrees": 114.4}
{"angle": "C5-N6-N7", "value_degrees": 103.2}
{"angle": "N6-N7-N8", "value_degrees": 113.5}
{"angle": "N7-N8-O9", "value_degrees": 106.3}
{"angle": "N8-O9-C5", "value_degrees": 102.6}